## Computed geometry and vibrations (gas phase, Å, at the energy minimum)

### ONc1cc(O[C@H]2CC[C@@H]3OCOC[C@@H]3CSC2)nc2c1SCS2, C15H20N2O4S3

Vibrational wavenumbers, cm⁻¹: 20, 27, 29, 74, 87, 95, 113, 133, 157, 161, 166, 180, 194, 214, 222, 230, 248, 273, 308, 314, 329, 349, 356, 366, 394, 406, 436, 438, 463, 484, 515, 536, 562, 579, 586, 609, 654, 685, 696, 714, 718, 727, 744, 757, 759, 790, 814, 834, 848, 856, 878, 888, 915, 931, 950, 971, 996, 1007, 1035, 1050, 1057, 1065, 1085, 1089, 1102, 1122, 1125, 1126, 1158, 1174, 1183, 1213, 1218, 1222, 1226, 1235, 1259, 1275, 1283, 1294, 1297, 1315, 1325, 1332, 1336, 1352, 1371, 1381, 1384, 1389, 1399, 1409, 1419, 1442, 1447, 1455, 1461, 1461, 1465, 1491, 1504, 1505, 1515, 1521, 1609, 1633, 2952, 2960, 2984, 3051, 3055, 3061, 3066, 3068, 3069, 3074, 3102, 3105, 3110, 3116, 3123, 3149, 3150, 3250, 3499, 3817
Zero-point energy: 923.3 kJ/mol
Entropy at 298.15 K (vibrations below 60 cm^-1 counted as 60): 642.7 J/(mol K)
Rotational constants (GHz): 0.469, 0.074, 0.069

44
ONc1cc(O[C@H]2CC[C@@H]3OCOC[C@@H]3CSC2)nc2c1SCS2 C15H20N2O4S3
H -0.794 -7.235 -2.046
H 0.084 -6.185 -3.192
N -0.314 -2.561 -1.146
C 0.471 -0.189 -0.190
O -3.642 -1.729 -4.736
H -3.197 -3.644 -4.643
C 0.564 4.325 2.863
C -0.121 1.891 2.776
C -0.637 -6.213 -2.378
C -0.739 -3.734 -1.616
S -0.040 -5.222 -0.987
H 2.189 3.629 0.829
H 0.827 5.185 2.234
C 2.784 3.953 3.326
O 1.529 4.188 3.894
O -0.522 -0.264 -1.224
H -4.554 -1.521 -4.520
H -2.325 -0.587 -2.994
H 3.052 4.797 2.673
C -1.913 -1.507 -2.615
S -2.225 -5.539 -2.933
H 0.593 -0.701 1.912
H 0.645 1.280 3.254
H 1.539 1.259 -1.319
H -0.751 2.279 3.578
H 0.269 1.910 -0.308
H -0.791 -1.356 1.076
C 1.911 2.793 1.489
C -1.743 -3.895 -2.557
H 3.127 1.469 0.365
C 1.086 1.188 -0.332
C 0.492 3.065 2.004
H -0.388 4.527 3.349
C 2.114 1.475 0.767
H 3.496 3.849 4.139
S -1.249 0.818 1.838
C -2.340 -2.739 -3.077
H 2.097 0.695 1.529
O 2.820 2.765 2.589
C -0.169 -0.468 1.169
H -0.155 3.300 1.155
H 1.218 -0.965 -0.368
C -0.906 -1.484 -1.644
N -3.391 -2.899 -3.983

### CC(C)(C)[C@H]1CS[C@H]1B(O)O, C7H15BO2S

Vibrational wavenumbers, cm⁻¹: 65, 71, 94, 130, 194, 209, 223, 260, 265, 286, 291, 342, 358, 375, 450, 474, 504, 508, 598, 673, 694, 702, 717, 776, 820, 909, 940, 950, 953, 961, 1021, 1026, 1038, 1053, 1070, 1087, 1102, 1146, 1197, 1231, 1251, 1263, 1305, 1318, 1373, 1397, 1401, 1407, 1431, 1438, 1485, 1491, 1495, 1496, 1515, 1520, 1527, 3022, 3026, 3034, 3039, 3074, 3082, 3096, 3098, 3102, 3106, 3118, 3132, 3141, 3727, 3846
Zero-point energy: 583.3 kJ/mol
Entropy at 298.15 K (vibrations below 60 cm^-1 counted as 60): 457.2 J/(mol K)
Rotational constants (GHz): 1.181, 0.847, 0.613

26
CC(C)(C)[C@H]1CS[C@H]1B(O)O C7H15BO2S
C -0.756 -0.691 0.014
B 0.870 2.155 -0.187
H 0.381 -0.766 1.805
H -1.609 -0.587 -1.958
H 2.132 -1.941 0.676
C -0.967 -2.205 0.070
H -2.862 -0.223 0.197
H 1.951 -0.959 -0.798
H 2.588 1.817 -0.962
H 0.145 -0.717 -1.976
C -1.925 0.011 0.703
H -0.159 -2.736 -0.436
H -0.635 0.816 -1.566
H -1.012 -2.556 1.102
O -0.252 2.931 -0.184
C 1.048 1.083 0.967
S 2.781 0.430 1.026
C 1.854 -0.966 0.286
H 0.740 1.516 1.918
C -0.698 -0.264 -1.452
H -0.239 3.571 -0.900
C 0.526 -0.381 0.792
O 1.810 2.360 -1.146
H -2.012 -0.315 1.741
H -1.796 1.093 0.691
H -1.903 -2.476 -0.421

### CS(=O)(=O)[C@H]1CCCC[C@](N)(Cc2ccccc2CO)C1, C16H25NO3S

Vibrational wavenumbers, cm⁻¹: 25, 36, 44, 74, 78, 102, 111, 146, 164, 180, 205, 212, 228, 237, 241, 273, 306, 329, 340, 345, 358, 378, 398, 412, 422, 440, 456, 496, 500, 509, 524, 540, 552, 612, 636, 714, 743, 752, 760, 777, 791, 800, 820, 848, 868, 889, 896, 904, 908, 942, 966, 968, 972, 981, 985, 991, 1002, 1030, 1052, 1065, 1078, 1083, 1096, 1116, 1123, 1149, 1160, 1176, 1176, 1207, 1218, 1226, 1229, 1242, 1250, 1268, 1278, 1284, 1318, 1331, 1334, 1343, 1349, 1354, 1368, 1371, 1384, 1388, 1392, 1396, 1404, 1412, 1461, 1466, 1485, 1486, 1490, 1491, 1497, 1501, 1505, 1515, 1527, 1533, 1623, 1647, 1651, 3013, 3014, 3024, 3033, 3035, 3039, 3048, 3062, 3070, 3072, 3074, 3082, 3088, 3091, 3096, 3100, 3164, 3165, 3175, 3179, 3190, 3205, 3465, 3552, 3555
Zero-point energy: 1048.5 kJ/mol
Entropy at 298.15 K (vibrations below 60 cm^-1 counted as 60): 609.2 J/(mol K)
Rotational constants (GHz): 0.490, 0.175, 0.149

46
CS(=O)(=O)[C@H]1CCCC[C@](N)(Cc2ccccc2CO)C1 C16H25NO3S
H -0.725 2.921 -4.794
H -3.035 1.271 -2.094
H 0.332 0.211 5.237
H -2.739 -0.150 -3.085
H -0.260 1.174 0.700
H -0.696 -1.620 -1.929
O -0.567 0.080 -4.503
C 2.582 0.069 2.072
H 4.521 0.312 1.238
H 2.747 -1.536 0.081
C 0.413 0.330 3.097
O 1.041 1.464 -3.212
H -1.140 3.240 -3.090
C 2.327 -0.074 4.487
C -1.409 -1.236 0.700
H -0.837 1.338 -1.272
H -0.647 0.535 3.004
H 0.775 -0.660 -1.912
S -0.309 1.066 -3.492
C 0.962 0.156 4.360
C 1.196 0.268 1.940
H -3.414 -0.650 1.104
C -2.544 0.295 -2.107
H 0.941 -2.196 1.187
H 1.239 0.814 -0.134
C -0.238 -0.721 -1.509
C -2.635 -0.376 0.391
C -0.087 -0.870 0.013
H -3.039 -1.639 -1.290
O 3.646 -1.236 0.298
H 0.577 -2.783 -0.285
H -1.230 -1.254 1.777
H -4.248 -0.409 -1.042
C -1.215 2.527 -3.907
N 0.892 -1.952 0.203
H -1.650 -2.265 0.415
C 3.525 0.041 0.891
C 0.528 0.427 0.597
H 2.771 -0.210 5.463
H 3.230 0.789 0.149
H 4.187 -0.263 3.441
H -2.247 2.272 -4.127
C -1.038 0.509 -1.952
C 3.120 -0.105 3.348
H -2.429 0.684 0.568
C -3.173 -0.588 -1.026